Computed isomers (isolated molecules, 298.15 K, machine-learned potential, ±0.3 kcal/mol)

**C6H14N2**

isomer: ΔH relative to the lowest isomer listed (kcal/mol)
N[C@H]1CCC[C@H](N)C1: 0.7
N[C@H]1CCC[C@@H](N)C1: 0.0

**C8H16BN3O4S**

O=[N+]([O-])[C@]12NCCCC[C@@H]1CN[C@H](B(O)O)S2: 5.7
O=[N+]([O-])[C@]12NCCCC[C@H]1CN[C@H](B(O)O)S2: 3.0
O=[N+]([O-])[C@]12NCCCC[C@@H]1CN[C@@H](B(O)O)S2: 2.6
O=[N+]([O-])[C@]12NCCCC[C@H]1CN[C@@H](B(O)O)S2: 0.0

**C12H14O2**

CC(=O)OC/C=C\c1cccc(C)c1: 1.8
CC(=O)OC/C=C/c1cccc(C)c1: 0.0

**C12H20F3NO2**

CC(=O)N[C@]1(C(F)(F)F)CCO[C@H](C(C)(C)C)C1: 2.9
CC(=O)N[C@]1(C(F)(F)F)CCO[C@@H](C(C)(C)C)C1: 0.0

**C3H4FNO**

FC1=NCCO1: 2.0
N=C(F)CC=O: 0.0

**C8H13F**

F[C@H]1CC[C@H]2CCC[C@@H]21: 9.7
F[C@H]1CC[C@@H]2CCC[C@H]21: 8.9
F[C@H]1CC[C@H]2CCC[C@H]21: 0.5
F[C@H]1CC[C@@H]2CCC[C@@H]21: 0.0

**C15H20N2O3**

NC(=O)[C@H]1CC[C@@H](CCO)[C@H]1Cc1ccc(C=O)nc1: 2.5
NC(=O)[C@H]1CC[C@H](CCO)[C@@H]1Cc1ccc(C=O)nc1: 2.3
NC(=O)[C@H]1CC[C@H](CCO)[C@H]1Cc1ccc(C=O)nc1: 2.1
NC(=O)[C@H]1CC[C@@H](CCO)[C@@H]1Cc1ccc(C=O)nc1: 0.0

**C6H10N2O2S2**

O=[N+]([O-])[C@H]1CC[C@H]2SCN[C@@]21S: 10.2
O=[N+]([O-])[C@H]1CC[C@@H]2SCN[C@]21S: 10.0
O=[N+]([O-])[C@H]1CC[C@@H]2SCN[C@@]21S: 1.6
O=[N+]([O-])[C@H]1CC[C@H]2SCN[C@]21S: 0.0